## Calculated conformers (isolated molecules, atoms numbered as in the SMILES, hydrogens last, from a machine-learned potential, ±0.004 eV)

### O=C(Nc1cnc2cc3nnoc3cc2c1)c1cocn1

conformer: shape | ΔE (eV)
- 1: O1-C2-N3-C4 0°; C2-N3-C4-C5 179°; O1-C2-C17-C18 0°; hydrogen bond N3-H···N21 2.25 Å | 0.000
- 2: O1-C2-N3-C4 0°; C2-N3-C4-C5 0°; O1-C2-C17-C18 1°; hydrogen bond N3-H···N21 2.22 Å | 0.082

### O=C(Nc1cnc2ccccc2c1)Nc1ncncn1

- 1: O1-C2-N3-C4 0°; C2-N3-C4-C5 179°; O1-C2-N14-C15 -179°; C2-N14-C15-N16 179°; hydrogen bond N3-H···N20 1.90 Å | 0.000
- 2: O1-C2-N3-C4 0°; C2-N3-C4-C5 1°; O1-C2-N14-C15 180°; C2-N14-C15-N16 -180°; hydrogen bond N3-H···N20 1.90 Å | 0.083

### O=C(Nc1cnc2ccccc2c1)c1ncncn1

- 1: O1-C2-N3-C4 0°; C2-N3-C4-C5 -180°; O1-C2-C14-N15 -180°; hydrogen bond N3-H···N15 2.12 Å | 0.000
- 2: O1-C2-N3-C4 0°; C2-N3-C4-C5 1°; O1-C2-C14-N15 0°; hydrogen bond N3-H···N19 2.10 Å | 0.085

### O=C(Nc1cnc2ccccc2n1)[C@@H](CO)c1ccccc1

- 1: O1-C2-N3-C4 -4°; C2-N3-C4-C5 10°; O1-C2-C14-C15 11°; C2-C14-C15-O16 57°; C14-C15-O16-H32 -71°; hydrogen bond O16-H···O1 2.14 Å | 0.000
- 2: O1-C2-N3-C4 0°; C2-N3-C4-C5 -2°; O1-C2-C14-C15 148°; C2-C14-C15-O16 69°; C14-C15-O16-H32 62°; hydrogen bond N3-H···O16 1.97 Å | 0.048
- 3: O1-C2-N3-C4 0°; C2-N3-C4-C5 -4°; O1-C2-C14-C15 -130°; C2-C14-C15-O16 -72°; C14-C15-O16-H32 175°; hydrogen bond N3-H···O16 1.95 Å | 0.123
- 4: O1-C2-N3-C4 3°; C2-N3-C4-C5 1°; O1-C2-C14-C15 144°; C2-C14-C15-O16 67°; C14-C15-O16-H32 178°; hydrogen bond N3-H···O16 1.94 Å | 0.128